Enthalpies of homolysis, computed (isolated molecules, 298.15 K, some bonds left out, ±0.6 kcal/mol)

ON=C(Br)CS

| bond | radicals formed | enthalpy of homolysis (kcal/mol) |
| --- | --- | --- |
| N-O | hydroxyl radical ([OH]) + [N]=C(Br)CS | 61.5 |
| C-Br | ON=[C]CS + bromine atom ([Br]) | 76.5 |
| C-C | ON=[C]Br + [CH2]S | 92.7 |
| C-S | [CH2]C(Br)=NO + sulfanyl radical ([SH]) | 62.2 |
| O-H | [O]N=C(Br)CS + hydrogen atom ([H]) | 87.0 |
| C-H | ON=C(Br)[CH]S + hydrogen atom ([H]) | 83.6 |
| S-H | ON=C(Br)C[S] + hydrogen atom ([H]) | 87.8 |

O=C(O)C(Cl)(OCCO)S(=O)(=O)c1nc(Cl)ns1

| bond | radicals formed | enthalpy of homolysis (kcal/mol) |
| --- | --- | --- |
| C-O | O=[C]C(Cl)(OCCO)S(=O)(=O)c1nc(Cl)ns1 + hydroxyl radical ([OH]) | 108.8 |
| C-C | O=[C]O + O=S(=O)([C](Cl)OCCO)c1nc(Cl)ns1 | 78.4 |
| C-Cl | O=C(O)[C](OCCO)S(=O)(=O)c1nc(Cl)ns1 + chlorine atom ([Cl]) | 67.2 |
| C-O | O=C(O)[C](Cl)S(=O)(=O)c1nc(Cl)ns1 + [O]CCO | 77.9 |
| C-C | [CH2]OC(Cl)(C(=O)O)S(=O)(=O)c1nc(Cl)ns1 + [CH2]O | 89.8 |
| C-O | [CH2]COC(Cl)(C(=O)O)S(=O)(=O)c1nc(Cl)ns1 + hydroxyl radical ([OH]) | 96.4 |
| C-S | O=C(O)[C](Cl)OCCO + O=[S](=O)c1nc(Cl)ns1 | 51.2 |
| C-S | O=C(O)C(Cl)(OCCO)[S](=O)=O + Clc1n[c]sn1 | 73.2 |
| C-Cl | O=C(O)C(Cl)(OCCO)S(=O)(=O)c1n[c]ns1 + chlorine atom ([Cl]) | 96.0 |
| O-H | [O]C(=O)C(Cl)(OCCO)S(=O)(=O)c1nc(Cl)ns1 + hydrogen atom ([H]) | 112.2 |
| C-H | O=C(O)C(Cl)(O[CH]CO)S(=O)(=O)c1nc(Cl)ns1 + hydrogen atom ([H]) | 99.0 |
| C-H | O=C(O)C(Cl)(OC[CH]O)S(=O)(=O)c1nc(Cl)ns1 + hydrogen atom ([H]) | 92.1 |
| O-H | [O]CCOC(Cl)(C(=O)O)S(=O)(=O)c1nc(Cl)ns1 + hydrogen atom ([H]) | 108.0 |

C[Si](C)(C)c1ccccc1S(=O)(=O)Nc1nnon1

| bond | radicals formed | enthalpy of homolysis (kcal/mol) |
| --- | --- | --- |
| C-Si | methyl radical ([CH3]) + C[Si](C)c1ccccc1S(=O)(=O)Nc1nnon1 | 90.4 |
| C-Si | C[Si](C)C + O=S(=O)(Nc1nnon1)c1[c]cccc1 | 104.5 |
| C-S | C[Si](C)(C)c1[c]cccc1 + O=[S](=O)Nc1nnon1 | 86.6 |
| C-N | C[Si](C)(C)c1ccccc1S([NH])(=O)=O + [c]1nnon1 | 112.7 |
| C-H | [CH2][Si](C)(C)c1ccccc1S(=O)(=O)Nc1nnon1 + hydrogen atom ([H]) | 100.4 |
| C-H | C[Si](C)(C)c1[c]cccc1S(=O)(=O)Nc1nnon1 + hydrogen atom ([H]) | 110.4 |
| C-H | C[Si](C)(C)c1c[c]ccc1S(=O)(=O)Nc1nnon1 + hydrogen atom ([H]) | 112.7 |
| C-H | C[Si](C)(C)c1cc[c]cc1S(=O)(=O)Nc1nnon1 + hydrogen atom ([H]) | 113.5 |
| C-H | C[Si](C)(C)c1ccc[c]c1S(=O)(=O)Nc1nnon1 + hydrogen atom ([H]) | 114.8 |

CCC(O)=CC(C)=O

| bond | radicals formed | enthalpy of homolysis (kcal/mol) |
| --- | --- | --- |
| C-C | methyl radical ([CH3]) + [CH2]C(O)=CC(C)=O | 78.7 |
| C-O | CC[C]=CC(C)=O + hydroxyl radical ([OH]) | 119.4 |
| C-C | [CH]=C(O)CC + acetyl radical (C[C]=O) | 109.3 |
| C-C | CCC(O)=C[C]=O + methyl radical ([CH3]) | 88.8 |
| C-H | [CH2]CC(O)=CC(C)=O + hydrogen atom ([H]) | 102.1 |
| C-H | C[CH]C(O)=CC(C)=O + hydrogen atom ([H]) | 86.8 |
| O-H | CCC([O])=CC(C)=O + hydrogen atom ([H]) | 96.0 |
| C-H | CCC(O)=[C]C(C)=O + hydrogen atom ([H]) | 116.0 |
| C-H | [CH2]C(=O)C=C(O)CC + hydrogen atom ([H]) | 96.0 |

COc1ccc(CC(CO)CO)cc1

| bond | radicals formed | enthalpy of homolysis (kcal/mol) |
| --- | --- | --- |
| C-O | methyl radical ([CH3]) + [O]c1ccc(CC(CO)CO)cc1 | 63.4 |
| C-O | methoxy radical (C[O]) + OCC(CO)Cc1cc[c]cc1 | 101.6 |
| C-C | COc1cc[c]cc1 + [CH2]C(CO)CO | 104.3 |
| C-C | [CH2]c1ccc(OC)cc1 + OC[CH]CO | 78.3 |
| C-C | COc1ccc(C[CH]CO)cc1 + [CH2]O | 87.6 |
| C-O | [CH2]C(CO)Cc1ccc(OC)cc1 + hydroxyl radical ([OH]) | 95.2 |
| C-H | [CH2]Oc1ccc(CC(CO)CO)cc1 + hydrogen atom ([H]) | 97.4 |
| C-H | COc1[c]cc(CC(CO)CO)cc1 + hydrogen atom ([H]) | 112.3 |
| C-H | COc1c[c]c(CC(CO)CO)cc1 + hydrogen atom ([H]) | 112.1 |
| C-H | COc1ccc([CH]C(CO)CO)cc1 + hydrogen atom ([H]) | 88.2 |
| C-H | COc1ccc(C[C](CO)CO)cc1 + hydrogen atom ([H]) | 99.0 |
| C-H | COc1ccc(CC([CH]O)CO)cc1 + hydrogen atom ([H]) | 94.0 |
| O-H | COc1ccc(CC(C[O])CO)cc1 + hydrogen atom ([H]) | 105.3 |

COC(=O)CC(=O)c1ccc(C(F)(F)F)cc1

| bond | radicals formed | enthalpy of homolysis (kcal/mol) |
| --- | --- | --- |
| C-O | methyl radical ([CH3]) + [O]C(=O)CC(=O)c1ccc(C(F)(F)F)cc1 | 89.4 |
| C-O | methoxy radical (C[O]) + O=[C]CC(=O)c1ccc(C(F)(F)F)cc1 | 100.9 |
| C-C | CO[C]=O + [CH2]C(=O)c1ccc(C(F)(F)F)cc1 | 86.3 |
| C-C | [CH2]C(=O)OC + O=[C]c1ccc(C(F)(F)F)cc1 | 79.3 |
| C-C | COC(=O)C[C]=O + FC(F)(F)c1cc[c]cc1 | 98.3 |
| C-C | COC(=O)CC(=O)c1cc[c]cc1 + F[C](F)F | 109.7 |
| C-F | COC(=O)CC(=O)c1ccc([C](F)F)cc1 + fluorine atom ([F]) | 116.9 |
| C-H | [CH2]OC(=O)CC(=O)c1ccc(C(F)(F)F)cc1 + hydrogen atom ([H]) | 99.9 |
| C-H | COC(=O)[CH]C(=O)c1ccc(C(F)(F)F)cc1 + hydrogen atom ([H]) | 95.3 |
| C-H | COC(=O)CC(=O)c1[c]cc(C(F)(F)F)cc1 + hydrogen atom ([H]) | 112.8 |
| C-H | COC(=O)CC(=O)c1c[c]c(C(F)(F)F)cc1 + hydrogen atom ([H]) | 114.2 |

Cc1c[nH]c(Cc2ccccc2)n1

| bond | radicals formed | enthalpy of homolysis (kcal/mol) |
| --- | --- | --- |
| C-C | methyl radical ([CH3]) + [c]1c[nH]c(Cc2ccccc2)n1 | 109.3 |
| C-C | Cc1c[nH][c]n1 + benzyl radical ([CH2]c1ccccc1) | 97.6 |
| C-C | [CH2]c1nc(C)c[nH]1 + phenyl radical ([c]1ccccc1) | 91.0 |
| C-H | [CH2]c1c[nH]c(Cc2ccccc2)n1 + hydrogen atom ([H]) | 90.7 |
| C-H | Cc1[c][nH]c(Cc2ccccc2)n1 + hydrogen atom ([H]) | 120.1 |
| N-H | CC1=C[N]C(Cc2ccccc2)=N1 + hydrogen atom ([H]) | 91.8 |
| C-H | Cc1c[nH]c([CH]c2ccccc2)n1 + hydrogen atom ([H]) | 82.3 |
| C-H | Cc1c[nH]c(Cc2[c]cccc2)n1 + hydrogen atom ([H]) | 112.7 |
| C-H | Cc1c[nH]c(Cc2c[c]ccc2)n1 + hydrogen atom ([H]) | 112.6 |
| C-H | Cc1c[nH]c(Cc2cc[c]cc2)n1 + hydrogen atom ([H]) | 113.0 |

[N-]=[N+]=NC=CCF

| bond | radicals formed | enthalpy of homolysis (kcal/mol) |
| --- | --- | --- |
| C-N | [N]=[N+]=[N-] + [CH]=CCF | 86.5 |
| C-C | [CH]=CN=[N+]=[N-] + [CH2]F | 103.6 |
| C-F | [CH2]C=CN=[N+]=[N-] + fluorine atom ([F]) | 93.8 |
| C-H | [N-]=[N+]=N[C]=CCF + hydrogen atom ([H]) | 108.3 |
| C-H | [N-]=[N+]=NC=[C]CF + hydrogen atom ([H]) | 113.1 |
| C-H | [N-]=[N+]=NC=C[CH]F + hydrogen atom ([H]) | 81.5 |